**Calculated conformers (gas phase, atoms numbered as in the SMILES, hydrogens last, ±0.004 eV)**

COc1ccc([C@H]2C=C[C@@H](C3CCC3)C=C2)cc1

conformer: shape, energy above the lowest (eV)
- 1: C1-O2-C3-C4 179°; C5-C6-C7-C8 -66°; C9-C10-C11-C12 -171°, 0.000
- 2: C1-O2-C3-C4 0°; C5-C6-C7-C8 -62°; C9-C10-C11-C12 -65°, 0.005
- 3: C1-O2-C3-C4 0°; C5-C6-C7-C8 113°; C9-C10-C11-C12 -56°, 0.027
- 4: C1-O2-C3-C4 0°; C5-C6-C7-C8 -74°; C9-C10-C11-C12 53°, 0.029

CC(C)c1cc(C(F)(F)F)ccn1

- 1: C1-C2-C4-C5 -118°; C5-C6-C7-F8 -87°, 0.000
- 2: C1-C2-C4-C5 62°; C5-C6-C7-F8 33°, 0.032

CN(N)[C@@]1(S)S[C@](C)(C(F)(F)F)CC[C@@H]1Br

- 1: C1-N2-N3-H20 80°; C1-N2-C4-S5 -58°; N2-C4-S5-H22 -59°; S6-C7-C9-F10 56°; N2 on C4 equatorial; S5 on C4 axial; C8 on C7 equatorial; C9 on C7 axial; Br16 on C15 equatorial, 0.000
- 2: C1-N2-N3-H20 -37°; C1-N2-C4-S5 -59°; N2-C4-S5-H22 -63°; S6-C7-C9-F10 176°, 0.052
- 3: C1-N2-N3-H20 81°; C1-N2-C4-S5 -62°; N2-C4-S5-H22 107°; S6-C7-C9-F10 56°; N2 on C4 equatorial; S5 on C4 axial; C8 on C7 equatorial; C9 on C7 axial; Br16 on C15 equatorial, 0.059
- 4: C1-N2-N3-H20 153°; C1-N2-C4-S5 -60°; N2-C4-S5-H22 -60°; S6-C7-C9-F10 176°, 0.078
- 5: C1-N2-N3-H20 -37°; C1-N2-C4-S5 -62°; N2-C4-S5-H22 106°; S6-C7-C9-F10 -65°, 0.133

CN(N)[C@@]1(S)S[C@](C)(C(F)(F)F)CC[C@H]1Br

- 1: C1-N2-N3-H20 164°; C1-N2-C4-S5 71°; N2-C4-S5-H22 -81°; S6-C7-C9-F10 61°; N2 on C4 axial; S5 on C4 equatorial; C8 on C7 axial; C9 on C7 equatorial; Br16 on C15 equatorial, 0.000
- 2: C1-N2-N3-H20 -90°; C1-N2-C4-S5 66°; N2-C4-S5-H22 -64°; S6-C7-C9-F10 53°; N2 on C4 equatorial; S5 on C4 axial; C8 on C7 equatorial; C9 on C7 axial; Br16 on C15 axial, 0.028
- 3: C1-N2-N3-H20 -162°; C1-N2-C4-S5 -62°; N2-C4-S5-H22 75°; S6-C7-C9-F10 56°, 0.039
- 4: C1-N2-N3-H20 75°; C1-N2-C4-S5 63°; N2-C4-S5-H22 -70°; S6-C7-C9-F10 -69°; N2 on C4 equatorial; S5 on C4 axial; C8 on C7 equatorial; C9 on C7 axial; Br16 on C15 axial, 0.052
- 5: C1-N2-N3-H20 50°; C1-N2-C4-S5 -55°; N2-C4-S5-H22 77°; S6-C7-C9-F10 56°, 0.114

[SiH3]C=C=CC[C@@H]1CO1

- 1: C3-C4-C5-C6 -120°; C4-C5-C6-C7 28°, 0.000
- 2: C3-C4-C5-C6 120°; C4-C5-C6-C7 143°, 0.006
- 3: C3-C4-C5-C6 120°; C4-C5-C6-C7 142°, 0.008
- 4: C3-C4-C5-C6 112°; C4-C5-C6-C7 -94°, 0.024

ClC1CCN(Cc2ccccc2)CC1

- 1: C4-N5-C6-C7 -170°; N5-C6-C7-C8 -135°; Cl1 on C2 equatorial; C6 on N5 equatorial, 0.000
- 2: C4-N5-C6-C7 -170°; N5-C6-C7-C8 -125°; Cl1 on C2 axial; C6 on N5 equatorial, 0.010
- 3: C4-N5-C6-C7 63°; N5-C6-C7-C8 89°; Cl1 on C2 axial; C6 on N5 equatorial, 0.066
- 4: C4-N5-C6-C7 65°; N5-C6-C7-C8 55°; Cl1 on C2 equatorial; C6 on N5 axial, 0.113
- 5: C4-N5-C6-C7 -69°; N5-C6-C7-C8 90°; Cl1 on C2 equatorial; C6 on N5 axial, 0.231